Relaxed molecules, calculated positions (Å). Atoms in the order of the SMILES, hydrogens last

Positions:
C1 3.178 1.701 -1.817
C2 1.735 1.374 -2.187
C3 1.670 -0.002 -2.840
C4 1.212 2.426 -3.168
C5 0.840 1.445 -0.946
S6 1.241 0.326 0.432
S7 0.153 -1.350 0.036
C8 -1.491 -0.980 0.725
C9 -1.742 -1.369 2.185
C10 -3.187 -0.982 2.502
C11 -1.570 -2.874 2.367
C12 -0.801 -0.627 3.127
H13 3.251 2.691 -1.363
H14 3.807 1.691 -2.708
H15 3.576 0.971 -1.113
H16 2.046 -0.775 -2.172
H17 2.279 -0.010 -3.746
H18 0.647 -0.260 -3.113
H19 0.179 2.217 -3.449
H20 1.252 3.424 -2.727
H21 1.817 2.433 -4.075
H22 0.907 2.446 -0.509
H23 -0.205 1.270 -1.210
H24 -2.182 -1.530 0.079
H25 -1.673 0.085 0.571
H26 -3.886 -1.502 1.845
H27 -3.434 -1.244 3.532
H28 -3.339 0.091 2.382
H29 -1.783 -3.154 3.399
H30 -2.252 -3.428 1.719
H31 -0.550 -3.182 2.135
H32 -1.035 -0.882 4.162
H33 0.237 -0.894 2.938
H34 -0.896 0.454 3.009

SMILES: CC(C)(C)CSSCC(C)(C)C

Positions:
C1 1.411 2.607 2.432
S2 2.430 2.073 1.046
C3 1.149 1.374 -0.016
C4 0.619 0.019 0.457
C5 1.669 -1.082 0.259
N6 1.955 -1.280 -1.159
C7 -0.683 -0.352 -0.215
C8 -1.668 -1.027 0.510
C9 -2.863 -1.420 -0.079
C10 -3.064 -1.128 -1.416
F11 -4.217 -1.500 -1.997
C12 -2.118 -0.461 -2.171
C13 -0.928 -0.077 -1.562
H14 2.067 3.112 3.135
H15 0.942 1.764 2.936
H16 0.648 3.306 2.094
H17 1.613 1.264 -0.995
H18 0.341 2.101 -0.100
H19 0.421 0.078 1.530
H20 2.588 -0.762 0.750
H21 1.319 -1.988 0.763
H22 2.794 -1.830 -1.274
H23 1.203 -1.794 -1.601
H24 -1.499 -1.244 1.557
H25 -3.630 -1.939 0.477
H26 -2.315 -0.250 -3.212
H27 -0.182 0.439 -2.149

SMILES: CSC[C@H](CN)c1ccc(F)cc1

Positions:
C1 0.388 0.462 4.598
C2 0.586 0.722 3.137
O3 1.458 1.388 2.651
O4 -0.371 0.093 2.408
C5 -0.333 0.311 1.021
C6 -0.730 1.683 0.600
C7 -0.064 -0.755 0.265
C8 -0.015 -0.782 -1.203
C9 0.563 0.248 -1.950
C10 0.599 0.195 -3.338
C11 0.060 -0.905 -3.989
Cl12 0.098 -0.978 -5.718
C13 -0.498 -1.957 -3.273
C14 -0.525 -1.890 -1.887
H15 -0.542 0.925 4.923
H16 1.221 0.878 5.153
H17 0.304 -0.608 4.778
H18 -1.570 2.011 1.213
H19 0.088 2.388 0.744
H20 -1.033 1.694 -0.443
H21 0.111 -1.691 0.782
H22 1.016 1.088 -1.442
H23 1.051 0.992 -3.911
H24 -0.901 -2.810 -3.796
H25 -0.957 -2.707 -1.325

SMILES: CC(=O)O/C(C)=C/c1ccc(Cl)cc1

Positions:
N1 -2.004 1.421 -3.037
C2 -1.506 1.161 -2.026
C3 -0.875 0.797 -0.744
O4 -0.689 1.658 0.089
C5 -0.558 -0.633 -0.605
C6 0.344 -1.145 0.245
C7 1.260 -0.392 1.188
O8 0.623 0.355 2.136
F9 2.084 0.405 0.405
H10 -1.094 -1.293 -1.272
H11 0.469 -2.219 0.241
H12 1.907 -1.090 1.712
H13 0.042 0.974 1.669

SMILES: N#CC(=O)/C=C\[C@H](O)F

Positions:
C1 -0.186 2.100 -6.758
C2 0.013 2.359 -5.597
C3 0.239 2.641 -4.182
C4 -0.346 1.544 -3.299
C5 -0.123 1.842 -1.839
O6 0.457 2.787 -1.395
O7 -0.696 0.847 -1.100
N8 -0.553 1.055 0.298
C9 -1.085 0.074 0.911
C10 -1.039 0.049 2.403
C11 -0.190 -1.103 2.892
C12 -0.750 -2.164 3.597
C13 0.042 -3.222 4.030
C14 1.405 -3.227 3.759
C15 1.973 -2.171 3.051
C16 1.179 -1.117 2.619
H17 -0.356 1.883 -7.783
H18 1.307 2.736 -3.991
H19 -0.207 3.600 -3.920
H20 -1.416 1.433 -3.473
H21 0.105 0.578 -3.529
H22 -1.536 -0.753 0.368
H23 -0.639 1.000 2.751
H24 -2.053 -0.056 2.791
H25 -1.810 -2.161 3.813
H26 -0.404 -4.040 4.580
H27 2.023 -4.048 4.096
H28 3.032 -2.169 2.837
H29 1.618 -0.297 2.064

SMILES: C#CCCC(=O)O/N=C/Cc1ccccc1

Positions:
O1 1.490 0.155 -1.760
C2 0.942 1.229 -1.762
O3 0.962 2.046 -2.832
C4 0.178 1.834 -0.620
C5 0.086 0.913 0.593
C6 -0.758 -0.306 0.350
C7 -0.138 -1.666 0.277
C8 0.491 -2.070 1.582
O9 0.539 -1.404 2.583
O10 1.021 -3.307 1.504
N11 -2.029 -0.286 0.207
O12 -2.534 1.025 0.301
H13 1.477 1.592 -3.511
H14 -0.811 2.111 -0.980
H15 0.682 2.764 -0.353
H16 -0.356 1.471 1.417
H17 1.081 0.600 0.898
H18 -0.890 -2.407 0.010
H19 0.640 -1.683 -0.489
H20 1.405 -3.492 2.369
H21 -3.479 0.879 0.213

SMILES: O=C(O)CC/C(CC(=O)O)=N\O